## Computed acidities (isolated molecules, 298.15 K, ±0.5 kcal/mol)

### O=S(=O)(O)OCC1CC1

ion formed: atom, deprotonation enthalpy (kcal/mol)
O=S(=O)([O-])OCC1CC1: O, 313.2

### O=S(=O)(O)OCC1CCC1

O=S(=O)([O-])OCC1CCC1: O, 312.6